Heats of reaction, calculated (gas phase, 298.15 K, ±0.7 kcal/mol):

reaction: type; ΔH (kcal/mol); Gibbs energy of reaction (kcal/mol); log10 K
- C1CCC2NCSC2CC1 + ClCl (chlorine) ⇌ ClC1NC2CCCCCC2S1 + Cl (hydrogen chloride): chlorination of a saturated carbon; -32.0; -31.4; 23.0
- C1CCC2NCSC2CC1 + OO (hydrogen peroxide) ⇌ O=S1CNC2CCCCCC21 + O (water): oxidation of the sulfur atom with hydrogen peroxide; -49.3; -48.2; 35.4